Computed effects of one substituent (gas phase, 298.15 K, machine-learned potential, ±0.5 kcal/mol)

**Bond dissociation enthalpy**

| substituent | molecule | product | bond dissociation enthalpy (kcal/mol) |
| --- | --- | --- | --- |
| methoxy | COC(O)C(=O)OCC#N | CO[CH]C(=O)OCC#N + [OH] | 89.1 |
| trifluoromethyl | N#CCOC(=O)C(O)C(F)(F)F | N#CCOC(=O)[CH]C(F)(F)F + [OH] | 92.8 |
| methylsulfonyl | CS(=O)(=O)C(O)C(=O)OCC#N | CS(=O)(=O)[CH]C(=O)OCC#N + [OH] | 93.8 |
| fluoro | N#CCOC(=O)C(O)F | N#CCOC(=O)[CH]F + [OH] | 96.7 |
| chloro | N#CCOC(=O)C(O)Cl | N#CCOC(=O)[CH]Cl + [OH] | 89.8 |
| ethyl | CCC(O)C(=O)OCC#N | CC[CH]C(=O)OCC#N + [OH] | 89.1 |
| ethynyl | C#CC(O)C(=O)OCC#N | C#C[CH]C(=O)OCC#N + [OH] | 77.5 |
| vinyl | C=CC(O)C(=O)OCC#N | C=C[CH]C(=O)OCC#N + [OH] | 75.8 |
| acetamido | CC(=O)NC(O)C(=O)OCC#N | CC(=O)N[CH]C(=O)OCC#N + [OH] | 81.1 |
| bromo | N#CCOC(=O)C(O)Br | N#CCOC(=O)[CH]Br + [OH] | 90.8 |
| isopropyl | CC(C)C(O)C(=O)OCC#N | CC(C)[CH]C(=O)OCC#N + [OH] | 89.7 |
| aminomethyl | N#CCOC(=O)C(O)CN | N#CCOC(=O)[CH]CN + [OH] | 91.2 |
| methoxycarbonyl | COC(=O)C(O)C(=O)OCC#N | COC(=O)[CH]C(=O)OCC#N + [OH] | 89.9 |
| tert-butyl | CC(C)(C)C(O)C(=O)OCC#N | CC(C)(C)[CH]C(=O)OCC#N + [OH] | 89.6 |
| acetoxy | CC(=O)OC(O)C(=O)OCC#N | CC(=O)O[CH]C(=O)OCC#N + [OH] | 92.3 |
| hydroxy | N#CCOC(=O)C(O)O | N#CCOC(=O)[CH]O + [OH] | 84.0 |
| cyano | N#CCOC(=O)C(O)C#N | N#C[CH]C(=O)OCC#N + [OH] | 81.8 |
| H | N#CCOC(=O)CO | [CH2]C(=O)OCC#N + [OH] | 89.8 |
| carbamoyl | N#CCOC(=O)C(O)C(N)=O | N#CCOC(=O)[CH]C(N)=O + [OH] | 88.0 |
| phenyl | N#CCOC(=O)C(O)c1ccccc1 | N#CCOC(=O)[CH]c1ccccc1 + [OH] | 78.5 |
| dimethylamino | CN(C)C(O)C(=O)OCC#N | CN(C)[CH]C(=O)OCC#N + [OH] | 78.7 |
| methyl | CC(O)C(=O)OCC#N | C[CH]C(=O)OCC#N + [OH] | 88.2 |
| cyclopropyl | N#CCOC(=O)C(O)C1CC1 | N#CCOC(=O)[CH]C1CC1 + [OH] | 85.3 |
| mercapto | N#CCOC(=O)C(O)S | N#CCOC(=O)[CH]S + [OH] | 78.8 |
| benzyl | N#CCOC(=O)C(O)Cc1ccccc1 | N#CCOC(=O)[CH]Cc1ccccc1 + [OH] | 90.9 |
| methylthio | CSC(O)C(=O)OCC#N | CS[CH]C(=O)OCC#N + [OH] | 80.7 |
| formyl | N#CCOC(=O)C(O)C=O | N#CCOC(=O)[CH]C=O + [OH] | 85.2 |
| nitro | N#CCOC(=O)C(O)[N+](=O)[O-] | N#CCOC(=O)[CH][N+](=O)[O-] + [OH] | 96.3 |
| carboxy | N#CCOC(=O)C(O)C(=O)O | N#CCOC(=O)[CH]C(=O)O + [OH] | 86.9 |
| hydroxymethyl | N#CCOC(=O)C(O)CO | N#CCOC(=O)[CH]CO + [OH] | 91.4 |
| acetyl | CC(=O)C(O)C(=O)OCC#N | CC(=O)[CH]C(=O)OCC#N + [OH] | 88.0 |

| substituent | molecule | product | bond dissociation enthalpy (kcal/mol) |
| --- | --- | --- | --- |
| isopropyl | CC(C)C1CCN(C(F)(F)F)C(=O)C1 | CC(C)[C]1CCN(C(F)(F)F)C(=O)C1 + [H] | 96.7 |
| methoxy | COC1CCN(C(F)(F)F)C(=O)C1 | CO[C]1CCN(C(F)(F)F)C(=O)C1 + [H] | 96.0 |
| bromo | O=C1CC(Br)CCN1C(F)(F)F | O=C1C[C](Br)CCN1C(F)(F)F + [H] | 97.9 |
| hydroxymethyl | O=C1CC(CO)CCN1C(F)(F)F | O=C1C[C](CO)CCN1C(F)(F)F + [H] | 99.1 |
| methoxycarbonyl | COC(=O)C1CCN(C(F)(F)F)C(=O)C1 | COC(=O)[C]1CCN(C(F)(F)F)C(=O)C1 + [H] | 91.5 |
| phenyl | O=C1CC(c2ccccc2)CCN1C(F)(F)F | O=C1C[C](c2ccccc2)CCN1C(F)(F)F + [H] | 87.0 |
| carbamoyl | NC(=O)C1CCN(C(F)(F)F)C(=O)C1 | NC(=O)[C]1CCN(C(F)(F)F)C(=O)C1 + [H] | 93.0 |
| ethyl | CCC1CCN(C(F)(F)F)C(=O)C1 | CC[C]1CCN(C(F)(F)F)C(=O)C1 + [H] | 97.3 |
| vinyl | C=CC1CCN(C(F)(F)F)C(=O)C1 | C=C[C]1CCN(C(F)(F)F)C(=O)C1 + [H] | 84.3 |
| hydroxy | O=C1CC(O)CCN1C(F)(F)F | O=C1C[C](O)CCN1C(F)(F)F + [H] | 95.4 |
| amino | NC1CCN(C(F)(F)F)C(=O)C1 | N[C]1CCN(C(F)(F)F)C(=O)C1 + [H] | 91.8 |
| methyl | CC1CCN(C(F)(F)F)C(=O)C1 | C[C]1CCN(C(F)(F)F)C(=O)C1 + [H] | 97.6 |
| methylsulfonyl | CS(=O)(=O)C1CCN(C(F)(F)F)C(=O)C1 | CS(=O)(=O)[C]1CCN(C(F)(F)F)C(=O)C1 + [H] | 97.3 |
| dimethylamino | CN(C)C1CCN(C(F)(F)F)C(=O)C1 | CN(C)[C]1CCN(C(F)(F)F)C(=O)C1 + [H] | 91.6 |
| ethynyl | C#CC1CCN(C(F)(F)F)C(=O)C1 | C#C[C]1CCN(C(F)(F)F)C(=O)C1 + [H] | 87.3 |
| cyano | N#CC1CCN(C(F)(F)F)C(=O)C1 | N#C[C]1CCN(C(F)(F)F)C(=O)C1 + [H] | 90.2 |
| trifluoromethyl | O=C1CC(C(F)(F)F)CCN1C(F)(F)F | O=C1C[C](C(F)(F)F)CCN1C(F)(F)F + [H] | 99.4 |
| fluoro | O=C1CC(F)CCN1C(F)(F)F | O=C1C[C](F)CCN1C(F)(F)F + [H] | 99.6 |
| chloro | O=C1CC(Cl)CCN1C(F)(F)F | O=C1C[C](Cl)CCN1C(F)(F)F + [H] | 97.0 |
| aminomethyl | NCC1CCN(C(F)(F)F)C(=O)C1 | NC[C]1CCN(C(F)(F)F)C(=O)C1 + [H] | 98.0 |
| formyl | O=CC1CCN(C(F)(F)F)C(=O)C1 | O=C[C]1CCN(C(F)(F)F)C(=O)C1 + [H] | 87.5 |
| nitro | O=C1CC([N+](=O)[O-])CCN1C(F)(F)F | O=C1C[C]([N+](=O)[O-])CCN1C(F)(F)F + [H] | 94.2 |
| H | O=C1CCCCN1C(F)(F)F | O=C1C[CH]CCN1C(F)(F)F + [H] | 99.5 |
| methylthio | CSC1CCN(C(F)(F)F)C(=O)C1 | CS[C]1CCN(C(F)(F)F)C(=O)C1 + [H] | 92.3 |
| acetyl | CC(=O)C1CCN(C(F)(F)F)C(=O)C1 | CC(=O)[C]1CCN(C(F)(F)F)C(=O)C1 + [H] | 89.3 |
| cyclopropyl | O=C1CC(C2CC2)CCN1C(F)(F)F | O=C1C[C](C2CC2)CCN1C(F)(F)F + [H] | 96.3 |
| tert-butyl | CC(C)(C)C1CCN(C(F)(F)F)C(=O)C1 | CC(C)(C)[C]1CCN(C(F)(F)F)C(=O)C1 + [H] | 96.7 |
| acetoxy | CC(=O)OC1CCN(C(F)(F)F)C(=O)C1 | CC(=O)O[C]1CCN(C(F)(F)F)C(=O)C1 + [H] | 100.0 |
| acetamido | CC(=O)NC1CCN(C(F)(F)F)C(=O)C1 | CC(=O)N[C]1CCN(C(F)(F)F)C(=O)C1 + [H] | 95.9 |
| carboxy | O=C(O)C1CCN(C(F)(F)F)C(=O)C1 | O=C(O)[C]1CCN(C(F)(F)F)C(=O)C1 + [H] | 91.3 |
| mercapto | O=C1CC(S)CCN1C(F)(F)F | O=C1C[C](S)CCN1C(F)(F)F + [H] | 93.2 |
| benzyl | O=C1CC(Cc2ccccc2)CCN1C(F)(F)F | O=C1C[C](Cc2ccccc2)CCN1C(F)(F)F + [H] | 97.3 |

**Deprotonation enthalpy**

| substituent | molecule | product | deprotonation enthalpy (kcal/mol) |
| --- | --- | --- | --- |
| methoxycarbonyl | CCCCC(=O)OC | CCC[CH-]C(=O)OC | 371.4 |
| nitro | CCCC[N+](=O)[O-] | CCC[CH-][N+](=O)[O-] | 356.0 |
| acetyl | CCCCC(C)=O | CCC[CH-]C(C)=O | 366.6 |
| peroxycarboxy | CCCCC(=O)OO | CCC[CH-]C(=O)OO | 359.0 |
| formyl | CCCCC=O | CCC[CH-]C=O | 363.7 |
| carboxy | CCCCC(=O)O | CCC[CH-]C(=O)O | 368.6 |
| cyano | CCCCC#N | CCC[CH-]C#N | 375.2 |
| methylsulfonyl | CCCCS(C)(=O)=O | CCC[CH-]S(C)(=O)=O | 368.8 |
| carbamoyl | CCCCC(N)=O | CCC[CH-]C(N)=O | 374.7 |
| azidocarbonyl | CCCCC(=O)N=[N+]=[N-] | CCC[CH-]C(=O)N=[N+]=[N-] | 355.9 |